Calculated positions (pm), displacements from the relaxed shape (pm), forces (nN, ±0.014) and work on the way back, half of force times distance (zJ), a distorted molecule. Atoms in the order of the SMILES, hydrogens last

**C[S@](=O)C(=O)/C=C/[C@H](O)c1cccs1**

Positions:
C1 310.1 -229.9 220.4
S2 373.5 -105.2 123.0
O3 358.7 31.3 192.5
C4 233.4 -112.9 13.5
O5 221.5 -216.0 -56.4
C6 154.6 15.1 -21.7
C7 57.0 16.3 -91.9
C8 -41.9 131.2 -119.2
O9 14.8 238.7 -48.2
C10 -175.6 93.6 -94.2
C11 -282.7 100.3 -170.8
C12 -403.4 54.3 -114.9
C13 -379.6 23.2 26.2
S14 -222.4 52.7 75.3
H15 382.6 -248.6 304.8
H16 214.8 -194.2 274.0
H17 295.2 -322.9 165.0
H18 183.5 97.8 46.3
H19 30.1 -70.2 -157.4
H20 -34.8 154.1 -222.5
H21 -57.8 305.8 -40.2
H22 -270.7 127.8 -276.9
H23 -499.2 49.2 -153.9
H24 -469.4 0.5 95.6

Displacements:
C1 0.6 1.4 -6.7
S2 -2.9 -4.6 0.4
O3 -7.0 4.2 -4.6
C4 -1.9 -1.5 11.2
O5 1.9 -1.0 0.9
C6 -2.5 2.9 -10.2
C7 2.2 1.8 5.5
C8 -6.7 -0.9 -0.6
O9 1.6 -1.5 -6.9
C10 1.8 -3.2 -8.7
C11 2.4 1.6 -0.9
C12 2.5 -5.2 -9.1
C13 7.1 -5.8 0.3
S14 0.7 5.7 2.6
H15 0.0 0.7 -0.6
H16 -1.0 2.2 3.8
H17 0.2 -2.8 -1.1
H18 -0.9 0.8 -3.3
H19 -2.0 3.8 -1.7
H20 -1.6 -2.8 2.9
H21 -3.0 -2.1 -0.5
H22 7.0 0.6 -3.1
H23 2.7 -5.5 1.0
H24 -9.2 2.8 -2.4

Forces:
C1 -1.750 -1.936 6.076
S2 0.325 6.144 0.230
O3 0.852 -3.614 -0.986
C4 -1.878 -1.929 -7.779
O5 0.156 2.968 3.204
C6 14.534 -0.282 14.158
C7 -14.742 -1.567 -12.797
C8 6.655 -0.834 0.213
O9 -3.143 2.908 1.067
C10 -1.293 -0.118 6.830
C11 -2.391 -0.501 -4.876
C12 3.366 -0.774 7.402
C13 -5.763 0.795 -3.345
S14 1.201 -0.216 -1.870
H15 -0.864 0.190 -1.523
H16 1.905 -0.874 -1.665
H17 -0.034 0.511 -0.111
H18 -0.408 -0.557 -1.169
H19 0.471 0.525 1.323
H20 0.153 0.109 -2.182
H21 1.922 -1.135 0.034
H22 -0.361 -0.146 0.940
H23 -2.189 -0.087 -1.504
H24 3.279 0.418 -1.668

Work:
C1 22
S2 15
O3 8
C4 40
O5 0
C6 91
C7 53
C8 22
O9 8
C10 31
C11 1
C12 27
C13 23
S14 3
H15 -1
H16 5
H17 1
H18 -2
H19 1
H20 3
H21 2
H22 3
H23 3
H24 12

Sum of the work: 372 zJ. Energy above the relaxed shape: 361 zJ